# Calculated electron affinities of radicals (isolated molecules, 298.15 K, ±2 kJ/mol)

radical,anion,electron affinity (kJ/mol)
CCC(C)C[CH]C(=O)OC,CCC(C)C[CH-]C(=O)OC,156
CCC(C)C[CH]C(C)=O,CCC(C)C[CH-]C(C)=O,170
[CH2]C(=O)CCC(C)CC,[CH2-]C(=O)CCC(C)CC,187